# Proton affinities (computed, isolated molecules, 298.15 K, ±0.02 eV)

## CC(=O)Oc1cccc(C=Cc2ccncc2)c1

{"ion_formed": "CC(=O)Oc1cccc(C=Cc2cc[nH+]cc2)c1", "atom": "N", "proton_affinity_ev": 10.123}
{"ion_formed": "CC(=[OH+])Oc1cccc(C=Cc2ccncc2)c1", "atom": "O", "proton_affinity_ev": 8.659}
{"ion_formed": "CC(=O)[OH+]c1cccc(C=Cc2ccncc2)c1", "atom": "O", "proton_affinity_ev": 7.844}

## CC(C)(C)C=Cc1cccc(N)c1

{"ion_formed": "CC(C)(C)C=Cc1cccc([NH3+])c1", "atom": "N", "proton_affinity_ev": 9.256}

## CC(C)(C)c1cccc(C=CO)c1

{"ion_formed": "CC(C)(C)c1cccc(C=C[OH2+])c1", "atom": "O", "proton_affinity_ev": 8.020}

## CC(C)c1cccc(C=CC2CO2)c1

{"ion_formed": "CC(C)c1cccc(C=CC2C[OH+]2)c1", "atom": "O", "proton_affinity_ev": 8.645}